Reaction energies (calculated, isolated molecules, 298.15 K, ±0.4 to 1 kcal/mol)

reaction	type	reaction enthalpy (kcal/mol)
NCC1CCCC1NC(=O)CCl + hydrogen chloride, Cl = CC(=O)NC1CCCC1CN + chlorine, ClCl	reverse of the chlorination of a saturated carbon	26.1
CC(=O)NC1CCCC1C + methylamine, CN = CC(=O)NC1CCCC1CN + methane, C	reverse of the exchange of groups with methane	-7.0
NC(=O)N1CCOC([N+](=O)[O-])C1 = N#CN1CCOC([N+](=O)[O-])C1 + water, O	reverse of the addition of water to the C≡N bond	31.0
N#CN1CC([N+](=O)[O-])OCC1Cl + hydrogen chloride, Cl = N#CN1CCOC([N+](=O)[O-])C1 + chlorine, ClCl	reverse of the chlorination of a saturated carbon	29.8
CS(=O)(=O)N1C(Cl)C1Cl + hydrogen chloride, Cl = CS(=O)(=O)N1CC1Cl + chlorine, ClCl	reverse of the chlorination of a saturated carbon	25.7
O=S(=O)(CCl)N1CC1Cl + hydrogen chloride, Cl = CS(=O)(=O)N1CC1Cl + chlorine, ClCl	reverse of the chlorination of a saturated carbon	22.0
COCC(C(=O)NCC#N)C(=O)OC + water, O = COCC(C(=O)O)C(=O)NCC#N + methanol, CO	reverse of the esterification with methanol	4.5
COCC(Cl)(C(=O)O)C(=O)NCC#N + hydrogen chloride, Cl = COCC(C(=O)O)C(=O)NCC#N + chlorine, ClCl	reverse of the chlorination of a saturated carbon	23.6
CC=NCC(O)OC = CC=NCC=O + methanol, CO	reverse of the addition of methanol to the carbonyl group	15.0
CCNCC=O = CC=NCC=O + hydrogen, [H][H]	reverse of the hydrogenation of the C=N bond	20.6
C=Cc1cc(OC)c(Cl)cn1 + hydrogen chloride, Cl = C=Cc1cc(OC)ccn1 + chlorine, ClCl	reverse of the chlorination of the aromatic ring	26.9
COc1ccnc(CCCl)c1 = C=Cc1cc(OC)ccn1 + hydrogen chloride, Cl	reverse of the addition of hydrogen chloride to the C=C bond	13.5
C#CCC=CC1CC1c1ccc(C)cc1[N+](=O)[O-] + water, O = C#CCC=CC1CC1c1ccc(C)cc1 + nitric acid, O[N+](=O)[O-]	reverse of the nitration of the aromatic ring with nitric acid	28.1
C#CCC=CC1C(Cl)C1c1ccc(C)cc1 + hydrogen chloride, Cl = C#CCC=CC1CC1c1ccc(C)cc1 + chlorine, ClCl	reverse of the chlorination of a saturated carbon	26.3
C=CC(OC(C)=O)c1ccc(OCCl)cc1 + hydrogen chloride, Cl = C=CC(OC(C)=O)c1ccc(OC)cc1 + chlorine, ClCl	reverse of the chlorination of a saturated carbon	30.0
COc1ccc(C(OC(C)=O)C2CC=CCC2)cc1 = C=CC(OC(C)=O)c1ccc(OC)cc1 + 1,3-butadiene, C=CC=C	reverse of the Diels-Alder reaction with 1,3-butadiene	41.5